Computed geometry of [N-]=[N+]=N/C=C/CC1CC1, C6H9N3 (isolated molecules, Å, at the energy minimum)

Rotational constants (GHz): 8.370, 0.513, 0.504

18
[N-]=[N+]=N/C=C/CC1CC1 C6H9N3
H 2.5917 -2.4146 -0.7330
H 1.4489 -2.7984 0.6305
N -1.9171 2.7560 0.0795
H 0.6267 -2.1215 -2.2832
N -1.8522 3.9205 0.4844
C -0.9269 1.8802 0.5873
C 0.9732 -0.9188 -0.4395
H -0.5028 -2.5024 -0.9077
C -0.8887 0.6037 0.2085
C 1.6180 -2.2651 -0.2935
H -1.6232 0.2488 -0.5047
H -0.3416 -1.1968 1.2050
H 1.5255 -0.1793 -1.0040
H 0.7908 0.1265 1.4275
C 0.4446 -2.0871 -1.2206
C 0.1460 -0.3613 0.6932
H -0.2137 2.2947 1.2912
N -1.8992 5.0151 0.7790